# Computed conformers (gas phase, atoms numbered as in the SMILES, hydrogens last, machine-learned potential, ±0.4 kJ/mol)

## C1CC[C@@H]2CCC[C@H]3CCC[C@@]23COC1

conformer: shape | ΔE (kJ/mol)
1: C3 on C4 axial; C9 on C8 equatorial; C11 on C12 axial; C13 on C12 equatorial | 0.00
2: C3 on C4 equatorial; C9 on C8 axial; C11 on C12 equatorial; C13 on C12 axial | 4.26
3: C3 on C4 equatorial; C9 on C8 axial; C11 on C12 equatorial; C13 on C12 axial | 12.71
4: C3 on C4 axial; C9 on C8 equatorial; C11 on C12 axial; C13 on C12 equatorial | 18.05
5: differs in other angles | 20.57

## C1CC[C@@H]2CCC[C@@H]3CCC[C@@H]3[C@@H]2CC1

conformer: shape; ΔE (kJ/mol)
1: differs in other angles; 0.00
2: differs in other angles; 3.04
3: differs in other angles; 10.34
4: differs in other angles; 11.28
5: differs in other angles; 18.60

## C1CC[C@@H]2CCC[C@@H]3CCC[C@H]3[C@H]2CC1

1: differs in other angles; 0.00
2: differs in other angles; 4.46
3: differs in other angles; 13.65
4: differs in other angles; 20.28

## C1CC[C@@H]2CCC[C@H]3CCC[C@@H]3[C@@H]2CC1

1: differs in other angles; 0.00
2: differs in other angles; 5.51
3: differs in other angles; 7.80
4: differs in other angles; 8.67
5: differs in other angles; 9.49